Computed bond lengths and angles (isolated molecules, atoms numbered as in the SMILES, hydrogens last)

CS(=O)(=O)[C@H]1C[C@@H](C(N)=O)CO1:

bond: length (Å)
C1-S2: 1.761
S2=O3: 1.433
S2=O4: 1.444
S2-C5: 1.808
C5-C6: 1.533
C6-C7: 1.545
C7-C8: 1.522
C8-N9: 1.354
C8=O10: 1.217
C7-C11: 1.532
C11-O12: 1.435
O12-C5: 1.398

angle: value (degrees)
C1-S2-O3: 109.5
C1-S2-O4: 107.6
C1-S2-C5: 103.8
O3-S2-O4: 119.3
O3-S2-C5: 108.0
O4-S2-C5: 107.5
S2-C5-C6: 108.7
S2-C5-O12: 110.4
C6-C5-O12: 108.1
C5-C6-C7: 104.0
C6-C7-C8: 114.5
C6-C7-C11: 103.9
C8-C7-C11: 113.5
C7-C8-N9: 115.7

CS(=O)(=O)[C@H]1C[C@H](C=O)CO1:

bond: length (Å)
C1-S2: 1.763
S2=O3: 1.435
S2=O4: 1.437
S2-C5: 1.803
C5-C6: 1.537
C6-C7: 1.527
C7-C8: 1.511
C8=O9: 1.205
C7-C10: 1.527
C10-O11: 1.429
O11-C5: 1.409

angle: value (degrees)
C1-S2-O3: 109.1
C1-S2-O4: 108.2
C1-S2-C5: 103.2
O3-S2-O4: 120.0
O3-S2-C5: 107.5
O4-S2-C5: 107.6
S2-C5-C6: 109.2
S2-C5-O11: 109.3
C6-C5-O11: 108.3
C5-C6-C7: 102.7
C6-C7-C8: 112.5
C6-C7-C10: 102.6
C8-C7-C10: 109.0
C7-C8-O9: 124.6

CS(=O)(=O)[C@H]1C[C@H](CN)CO1:

bond: length (Å)
C1-S2: 1.764
S2=O3: 1.437
S2=O4: 1.436
S2-C5: 1.802
C5-C6: 1.535
C6-C7: 1.536
C7-C8: 1.525
C8-N9: 1.461
C7-C10: 1.523
C10-O11: 1.436
O11-C5: 1.409

angle: value (degrees)
C1-S2-O3: 108.0
C1-S2-O4: 108.9
C1-S2-C5: 103.2
O3-S2-O4: 119.9
O3-S2-C5: 108.0
O4-S2-C5: 107.5
S2-C5-C6: 109.4
S2-C5-O11: 109.0
C6-C5-O11: 108.5
C5-C6-C7: 103.3
C6-C7-C8: 112.4
C6-C7-C10: 101.9
C8-C7-C10: 112.9
C7-C8-N9: 111.5

CS(=O)(=O)[C@H]1C[C@@H](Cl)CO1:

bond: length (Å)
C1-S2: 1.763
S2=O3: 1.435
S2=O4: 1.435
S2-C5: 1.803
C5-C6: 1.536
C6-C7: 1.526
C7-Cl8: 1.773
C7-C9: 1.517
C9-O10: 1.430
O10-C5: 1.413

angle: value (degrees)
C1-S2-O3: 108.2
C1-S2-O4: 109.2
C1-S2-C5: 103.0
O3-S2-O4: 120.2
O3-S2-C5: 107.7
O4-S2-C5: 107.1
S2-C5-C6: 109.3
S2-C5-O10: 109.6
C6-C5-O10: 108.1
C5-C6-C7: 101.8
C6-C7-Cl8: 113.4
C6-C7-C9: 102.3
Cl8-C7-C9: 112.5
C7-C9-O10: 102.7

CS(=O)(=O)[C@H]1C[C@@H](F)CO1:

bond: length (Å)
C1-S2: 1.763
S2=O3: 1.435
S2=O4: 1.435
S2-C5: 1.803
C5-C6: 1.532
C6-C7: 1.525
C7-F8: 1.379
C7-C9: 1.518
C9-O10: 1.428
O10-C5: 1.413

angle: value (degrees)
C1-S2-O3: 109.3
C1-S2-O4: 108.2
C1-S2-C5: 102.8
O3-S2-O4: 120.2
O3-S2-C5: 107.1
O4-S2-C5: 107.8
S2-C5-C6: 109.6
S2-C5-O10: 109.6
C6-C5-O10: 108.1
C5-C6-C7: 102.6
C6-C7-F8: 111.7
C6-C7-C9: 102.9
F8-C7-C9: 111.3
C7-C9-O10: 103.3

CS(=O)(=O)[C@H]1C[C@H](N)CO1:

bond: length (Å)
C1-S2: 1.764
S2=O3: 1.437
S2=O4: 1.435
S2-C5: 1.804
C5-C6: 1.537
C6-C7: 1.533
C7-N8: 1.458
C7-C9: 1.524
C9-O10: 1.436
O10-C5: 1.409

angle: value (degrees)
C1-S2-O3: 108.0
C1-S2-O4: 109.1
C1-S2-C5: 103.2
O3-S2-O4: 120.0
O3-S2-C5: 108.0
O4-S2-C5: 107.3
S2-C5-C6: 109.5
S2-C5-O10: 109.5
C6-C5-O10: 108.0
C5-C6-C7: 103.0
C6-C7-N8: 109.9
C6-C7-C9: 101.1
N8-C7-C9: 114.7
C7-C9-O10: 103.7